**Reaction thermochemistry, computed (gas phase, 298.15 K, ±3 kJ/mol)**

| reaction | type | heat of reaction (kJ/mol) |
| --- | --- | --- |
| CC(C)C1CCN(F)C1Cl + hydrogen chloride (Cl) = CC(C)C1CCN(F)C1 + chlorine (ClCl) | reverse of the chlorination of a saturated carbon | 127.5 |
| CC1CCN(F)C1 + propane (CCC) = CC(C)C1CCN(F)C1 + methane (C) | reverse of the exchange of groups with methane | -18.5 |
| CC1CCN(N(C)C)C1 + propane (CCC) = CC(C)C1CCN(N(C)C)C1 + methane (C) | reverse of the exchange of groups with methane | -19.3 |
| CC(C)C1CCN(N(C)CCl)C1 + hydrogen chloride (Cl) = CC(C)C1CCN(N(C)C)C1 + chlorine (ClCl) | reverse of the chlorination of a saturated carbon | 145.2 |
| ethane (CC) + CCC1CCN(S(C)(=O)=O)C1 = CC(C)C1CCN(S(C)(=O)=O)C1 + methane (C) | reverse of the exchange of groups with methane | -18.3 |
| CC(CCl)C1CCN(S(C)(=O)=O)C1 + hydrogen chloride (Cl) = CC(C)C1CCN(S(C)(=O)=O)C1 + chlorine (ClCl) | reverse of the chlorination of a saturated carbon | 116.0 |
| CC(C)C1CCN(c2ccccc2Cl)C1 + hydrogen chloride (Cl) = CC(C)C1CCN(c2ccccc2)C1 + chlorine (ClCl) | reverse of the chlorination of the aromatic ring | 108.4 |
| CC(C)C1CCN(c2ccc(Cl)cc2)C1 + hydrogen chloride (Cl) = CC(C)C1CCN(c2ccccc2)C1 + chlorine (ClCl) | reverse of the chlorination of the aromatic ring | 123.6 |
| CC(C)C1CCNC1Cl + hydrogen chloride (Cl) = CC(C)C1CCNC1 + chlorine (ClCl) | reverse of the chlorination of a saturated carbon | 158.2 |
| CC(C)C1CNC(Cl)C1 + hydrogen chloride (Cl) = CC(C)C1CCNC1 + chlorine (ClCl) | reverse of the chlorination of a saturated carbon | 156.7 |
| CC(C)N1CC(Cl)C(Br)C1 + hydrogen chloride (Cl) = CC(C)N1CCC(Br)C1 + chlorine (ClCl) | reverse of the chlorination of a saturated carbon | 120.9 |
| CC(C)N1C=CCC1 + hydrogen bromide (Br) = CC(C)N1CCC(Br)C1 | reverse of the loss of hydrogen bromide | -53.6 |
| CC(C)N1CCC(Cl)(C#N)C1 + hydrogen chloride (Cl) = CC(C)N1CCC(C#N)C1 + chlorine (ClCl) | reverse of the chlorination of a saturated carbon | 105.1 |
| CC(C)N1CC(C#N)CC1Cl + hydrogen chloride (Cl) = CC(C)N1CCC(C#N)C1 + chlorine (ClCl) | reverse of the chlorination of a saturated carbon | 152.9 |
| CC(C)N1CCCC1 + carbon dioxide (O=C=O) = CC(C)N1CCC(C(=O)O)C1 | reverse of the loss of carbon dioxide | 17.2 |
| CNC(=O)C1CCN(C(C)C)C1 + water (O) = CC(C)N1CCC(C(=O)O)C1 + methylamine (CN) | reverse of the condensation of the acid with methylamine | 25.3 |